Electron affinities of radicals (computed, gas phase, 298.15 K, from a machine-learned potential, ±2 kJ/mol)

| radical | anion | electron affinity (kJ/mol) |
| --- | --- | --- |
| C[C](CC1CC1)C(=O)NCC(C)=O | CC(=O)CNC(=O)[C-](C)CC1CC1 | 145.1 |
| CC(=O)[CH]NC(=O)C(C)CC1CC1 | CC(=O)[CH-]NC(=O)C(C)CC1CC1 | 179.0 |
| [CH2]C(=O)NCC(=O)N=C | C=NC(=O)CNC([CH2-])=O | 195.0 |
| C=NC(=O)[CH]NC(C)=O | C=NC(=O)[CH-]NC(C)=O | 203.6 |
| CC(C)(C)c1cccc(NC(=O)[CH]CO)c1 | CC(C)(C)c1cccc(NC(=O)[CH-]CO)c1 | 206.7 |
| [CH2]C(=O)OC#CC | [CH2-]C(=O)OC#CC | 223.4 |
| [CH2]C(=O)CNC(=O)C(C)CC1CC1 | [CH2-]C(=O)CNC(=O)C(C)CC1CC1 | 233.2 |
| CC(C)(C)c1cccc([N]C(=O)CCO)c1 | CC(C)(C)c1cccc([N-]C(=O)CCO)c1 | 289.5 |
| CC(=O)C[N]C(=O)C(C)CC1CC1 | CC(=O)C[N-]C(=O)C(C)CC1CC1 | 300.7 |
| C=NC(=O)C[N]C(C)=O | C=NC(=O)C[N-]C(C)=O | 303.7 |